Conformers, computed (gas phase, atoms numbered as in the SMILES, hydrogens last, ±0.1 kcal/mol)

c1ccc(C[C@@H]2CC[C@@H](c3ccccc3)C2)cc1:

{"conformer": "1", "shape": "C3-C4-C5-C6 99°; C4-C5-C6-C7 -64°; C8-C9-C10-C11 65°", "energy_above_the_lowest_kcal_per_mol": 0.00}
{"conformer": "2", "shape": "C3-C4-C5-C6 99°; C4-C5-C6-C7 -66°; C8-C9-C10-C11 -113°", "energy_above_the_lowest_kcal_per_mol": 0.05}
{"conformer": "3", "shape": "C3-C4-C5-C6 -101°; C4-C5-C6-C7 -180°; C8-C9-C10-C11 66°", "energy_above_the_lowest_kcal_per_mol": 0.06}
{"conformer": "4", "shape": "C3-C4-C5-C6 78°; C4-C5-C6-C7 -178°; C8-C9-C10-C11 74°", "energy_above_the_lowest_kcal_per_mol": 0.07}
{"conformer": "5", "shape": "C3-C4-C5-C6 73°; C4-C5-C6-C7 -175°; C8-C9-C10-C11 62°", "energy_above_the_lowest_kcal_per_mol": 0.26}

c1ccc(C[C@@H]2CC[C@H](c3ccccc3)C2)cc1:

{"conformer": "1", "shape": "C3-C4-C5-C6 77°; C4-C5-C6-C7 180°; C8-C9-C10-C11 124°", "energy_above_the_lowest_kcal_per_mol": 0.00}
{"conformer": "2", "shape": "C3-C4-C5-C6 -104°; C4-C5-C6-C7 179°; C8-C9-C10-C11 127°", "energy_above_the_lowest_kcal_per_mol": 0.00}
{"conformer": "3", "shape": "C3-C4-C5-C6 98°; C4-C5-C6-C7 -64°; C8-C9-C10-C11 130°", "energy_above_the_lowest_kcal_per_mol": 0.04}
{"conformer": "4", "shape": "C3-C4-C5-C6 -107°; C4-C5-C6-C7 178°; C8-C9-C10-C11 117°", "energy_above_the_lowest_kcal_per_mol": 0.35}
{"conformer": "5", "shape": "C3-C4-C5-C6 89°; C4-C5-C6-C7 58°; C8-C9-C10-C11 -56°", "energy_above_the_lowest_kcal_per_mol": 0.36}

Br[C@@H]1CCC[C@H](C2CC2)C1:

{"conformer": "1", "shape": "C5-C6-C7-C8 82°; Br1 on C2 equatorial; C7 on C6 equatorial", "energy_above_the_lowest_kcal_per_mol": 0.00}
{"conformer": "2", "shape": "C5-C6-C7-C8 -46°; Br1 on C2 equatorial; C7 on C6 equatorial", "energy_above_the_lowest_kcal_per_mol": 1.69}
{"conformer": "3", "shape": "C5-C6-C7-C8 -151°; Br1 on C2 equatorial; C7 on C6 equatorial", "energy_above_the_lowest_kcal_per_mol": 1.71}
{"conformer": "4", "shape": "C5-C6-C7-C8 158°; Br1 on C2 axial; C7 on C6 axial", "energy_above_the_lowest_kcal_per_mol": 3.22}
{"conformer": "5", "shape": "C5-C6-C7-C8 68°; Br1 on C2 axial; C7 on C6 axial", "energy_above_the_lowest_kcal_per_mol": 6.01}

Br[C@@H]1CCC[C@H](Cc2ccccc2)C1:

{"conformer": "1", "shape": "C5-C6-C7-C8 172°; C6-C7-C8-C9 104°; Br1 on C2 equatorial; C7 on C6 equatorial", "energy_above_the_lowest_kcal_per_mol": 0.00}
{"conformer": "2", "shape": "C5-C6-C7-C8 63°; C6-C7-C8-C9 74°; Br1 on C2 equatorial; C7 on C6 equatorial", "energy_above_the_lowest_kcal_per_mol": 0.00}
{"conformer": "3", "shape": "C5-C6-C7-C8 -63°; C6-C7-C8-C9 90°; Br1 on C2 equatorial; C7 on C6 equatorial", "energy_above_the_lowest_kcal_per_mol": 0.58}
{"conformer": "4", "shape": "C5-C6-C7-C8 171°; C6-C7-C8-C9 103°", "energy_above_the_lowest_kcal_per_mol": 6.16}

Br[C@@H]1CCC[C@@H](c2ccccc2)C1:

{"conformer": "1", "shape": "C5-C6-C7-C8 -121°; Br1 on C2 axial; C7 on C6 equatorial", "energy_above_the_lowest_kcal_per_mol": 0.00}
{"conformer": "2", "shape": "C5-C6-C7-C8 127°; Br1 on C2 equatorial; C7 on C6 axial", "energy_above_the_lowest_kcal_per_mol": 2.07}
{"conformer": "3", "shape": "C5-C6-C7-C8 176°; Br1 on C2 equatorial; C7 on C6 axial", "energy_above_the_lowest_kcal_per_mol": 2.20}
{"conformer": "4", "shape": "C5-C6-C7-C8 56°; Br1 on C2 equatorial; C7 on C6 axial", "energy_above_the_lowest_kcal_per_mol": 3.77}
{"conformer": "5", "shape": "C5-C6-C7-C8 67°", "energy_above_the_lowest_kcal_per_mol": 6.11}

Br[C@@H]1CCC[C@H](c2ccccc2)C1:

{"conformer": "1", "shape": "C5-C6-C7-C8 118°; Br1 on C2 equatorial; C7 on C6 equatorial", "energy_above_the_lowest_kcal_per_mol": 0.00}
{"conformer": "2", "shape": "C5-C6-C7-C8 111°", "energy_above_the_lowest_kcal_per_mol": 6.35}
{"conformer": "3", "shape": "C5-C6-C7-C8 124°", "energy_above_the_lowest_kcal_per_mol": 6.53}
{"conformer": "4", "shape": "C5-C6-C7-C8 124°", "energy_above_the_lowest_kcal_per_mol": 7.46}